Computed conformers (isolated molecules, atoms numbered as in the SMILES, hydrogens last, ±0.4 kJ/mol):

OCCCN1CC[C@@H]2CCN[C@H]2C1

| conformer | shape | ΔE (kJ/mol) |
| --- | --- | --- |
| 1 | H14-O1-C2-C3 49°; O1-C2-C3-C4 -67°; C2-C3-C4-N5 59°; C3-C4-N5-C6 72°; C4 on N5 equatorial; C9 on C8 equatorial; N11 on C12 equatorial; hydrogen bond O1-H···N5 1.98 Å | 0.00 |
| 2 | H14-O1-C2-C3 -46°; O1-C2-C3-C4 67°; C2-C3-C4-N5 -60°; C3-C4-N5-C6 162°; C4 on N5 equatorial; C9 on C8 equatorial; N11 on C12 equatorial; hydrogen bond O1-H···N5 1.97 Å | 1.01 |
| 3 | H14-O1-C2-C3 46°; O1-C2-C3-C4 -68°; C2-C3-C4-N5 60°; C3-C4-N5-C6 -158°; C4 on N5 axial; C9 on C8 equatorial; N11 on C12 equatorial; hydrogen bond O1-H···N5 1.97 Å | 11.43 |
| 4 | H14-O1-C2-C3 61°; O1-C2-C3-C4 62°; C2-C3-C4-N5 -169°; C3-C4-N5-C6 167°; C4 on N5 equatorial; C9 on C8 equatorial; N11 on C12 equatorial | 16.22 |
| 5 | H14-O1-C2-C3 -178°; O1-C2-C3-C4 62°; C2-C3-C4-N5 -179°; C3-C4-N5-C6 163°; C4 on N5 equatorial; C9 on C8 equatorial; N11 on C12 equatorial | 17.89 |

OCCCO[C@@H](c1cccnn1)c1cnn[nH]1

| conformer | shape | ΔE (kJ/mol) |
| --- | --- | --- |
| 1 | H18-O1-C2-C3 18°; O1-C2-C3-C4 55°; C2-C3-C4-O5 -74°; C3-C4-O5-C6 152°; C4-O5-C6-C7 -171°; hydrogen bond O1-H···O5 2.20 Å; hydrogen bond N17-H···O1 1.86 Å | 0.00 |
| 2 | H18-O1-C2-C3 70°; O1-C2-C3-C4 56°; C2-C3-C4-O5 59°; C3-C4-O5-C6 -176°; C4-O5-C6-C7 70° | 5.60 |
| 3 | H18-O1-C2-C3 1°; O1-C2-C3-C4 -63°; C2-C3-C4-O5 68°; C3-C4-O5-C6 -153°; C4-O5-C6-C7 -68°; hydrogen bond O1-H···O5 2.01 Å; hydrogen bond N17-H···O1 1.93 Å | 6.57 |
| 4 | H18-O1-C2-C3 -179°; O1-C2-C3-C4 -62°; C2-C3-C4-O5 180°; C3-C4-O5-C6 -174°; C4-O5-C6-C7 83° | 6.88 |
| 5 | H18-O1-C2-C3 178°; O1-C2-C3-C4 -61°; C2-C3-C4-O5 -64°; C3-C4-O5-C6 178°; C4-O5-C6-C7 72° | 8.71 |

OCCCO[C@@H]1C[C@@H]2NCCCC[C@@H]2O1

| conformer | shape | ΔE (kJ/mol) |
| --- | --- | --- |
| 1 | H16-O1-C2-C3 100°; O1-C2-C3-C4 -49°; C2-C3-C4-O5 -55°; C3-C4-O5-C6 166°; C4-O5-C6-C7 -79°; hydrogen bond O1-H···N9 2.00 Å | 0.00 |
| 2 | H16-O1-C2-C3 -77°; O1-C2-C3-C4 51°; C2-C3-C4-O5 58°; C3-C4-O5-C6 -138°; C4-O5-C6-C7 -164°; hydrogen bond O1-H···O15 2.02 Å | 7.33 |
| 3 | H16-O1-C2-C3 -7°; O1-C2-C3-C4 78°; C2-C3-C4-O5 -61°; C3-C4-O5-C6 -72°; C4-O5-C6-C7 -150°; hydrogen bond O1-H···O15 1.92 Å | 11.68 |
| 4 | H16-O1-C2-C3 -50°; O1-C2-C3-C4 64°; C2-C3-C4-O5 -62°; C3-C4-O5-C6 -102°; C4-O5-C6-C7 180°; hydrogen bond O1-H···O5 2.00 Å | 11.73 |
| 5 | H16-O1-C2-C3 74°; O1-C2-C3-C4 -66°; C2-C3-C4-O5 179°; C3-C4-O5-C6 86°; C4-O5-C6-C7 -179° | 16.41 |

OCCCO[C@@H]1C[C@@H]2NCCCC[C@H]2O1

| conformer | shape | ΔE (kJ/mol) |
| --- | --- | --- |
| 1 | H16-O1-C2-C3 -59°; O1-C2-C3-C4 78°; C2-C3-C4-O5 -55°; C3-C4-O5-C6 -109°; C4-O5-C6-C7 176°; hydrogen bond O1-H···O5 2.20 Å | 0.00 |
| 2 | H16-O1-C2-C3 -66°; O1-C2-C3-C4 -62°; C2-C3-C4-O5 -66°; C3-C4-O5-C6 171°; C4-O5-C6-C7 -180° | 10.95 |
| 3 | H16-O1-C2-C3 63°; O1-C2-C3-C4 62°; C2-C3-C4-O5 -179°; C3-C4-O5-C6 176°; C4-O5-C6-C7 -176° | 11.48 |
| 4 | H16-O1-C2-C3 179°; O1-C2-C3-C4 62°; C2-C3-C4-O5 -180°; C3-C4-O5-C6 -96°; C4-O5-C6-C7 -178° | 14.77 |
| 5 | H16-O1-C2-C3 -46°; O1-C2-C3-C4 73°; C2-C3-C4-O5 -61°; C3-C4-O5-C6 171°; C4-O5-C6-C7 66°; hydrogen bond O1-H···O5 2.00 Å | 15.34 |

OCCCO[C@@H]1C[C@H]2NCCCC[C@H]2O1

| conformer | shape | ΔE (kJ/mol) |
| --- | --- | --- |
| 1 | H16-O1-C2-C3 -45°; O1-C2-C3-C4 72°; C2-C3-C4-O5 -60°; C3-C4-O5-C6 -179°; C4-O5-C6-C7 180°; hydrogen bond O1-H···O5 1.98 Å | 0.00 |
| 2 | H16-O1-C2-C3 79°; O1-C2-C3-C4 -54°; C2-C3-C4-O5 -57°; C3-C4-O5-C6 135°; C4-O5-C6-C7 60°; hydrogen bond O1-H···O15 1.96 Å | 2.12 |
| 3 | H16-O1-C2-C3 -67°; O1-C2-C3-C4 -177°; C2-C3-C4-O5 -65°; C3-C4-O5-C6 176°; C4-O5-C6-C7 178° | 2.86 |
| 4 | H16-O1-C2-C3 50°; O1-C2-C3-C4 -73°; C2-C3-C4-O5 59°; C3-C4-O5-C6 -174°; C4-O5-C6-C7 -82°; hydrogen bond O1-H···O5 2.01 Å | 6.87 |
| 5 | H16-O1-C2-C3 -67°; O1-C2-C3-C4 -178°; C2-C3-C4-O5 -63°; C3-C4-O5-C6 -178°; C4-O5-C6-C7 -178° | 9.98 |

OCCCOc1cc(F)c(O)cn1

| conformer | shape | ΔE (kJ/mol) |
| --- | --- | --- |
| 1 | H14-O1-C2-C3 -75°; O1-C2-C3-C4 59°; C2-C3-C4-O5 67°; C3-C4-O5-C6 -100°; C4-O5-C6-C7 -171°; hydrogen bond O1-H···N13 1.99 Å | 0.00 |
| 2 | H14-O1-C2-C3 51°; O1-C2-C3-C4 -70°; C2-C3-C4-O5 61°; C3-C4-O5-C6 82°; C4-O5-C6-C7 -178° | 11.92 |
| 3 | H14-O1-C2-C3 -172°; O1-C2-C3-C4 64°; C2-C3-C4-O5 65°; C3-C4-O5-C6 179°; C4-O5-C6-C7 180° | 12.46 |
| 4 | H14-O1-C2-C3 -78°; O1-C2-C3-C4 60°; C2-C3-C4-O5 60°; C3-C4-O5-C6 180°; C4-O5-C6-C7 -177° | 13.55 |
| 5 | H14-O1-C2-C3 -176°; O1-C2-C3-C4 -175°; C2-C3-C4-O5 -65°; C3-C4-O5-C6 -180°; C4-O5-C6-C7 179° | 14.94 |